A distorted molecule: calculated positions (Å) and forces (eV/Å, ±0.009); atoms in the order of the SMILES, hydrogens last

CP(C)C/C=C\CCO

Energy above the relaxed shape: 0.482 eV

24
positions, forces
C 1.773 -2.244 -0.651 -0.594 -0.089 -3.139
P 0.287 -1.188 -1.028 0.909 -0.150 0.188
C 0.652 -0.806 -2.785 -0.178 -0.528 -0.538
C 0.914 0.375 -0.235 -2.027 0.429 -0.831
C 0.802 0.275 1.236 0.372 0.339 0.159
C -0.084 0.931 1.993 -0.547 -0.799 1.812
C -1.194 1.850 1.545 0.676 0.545 0.501
C -2.512 1.164 1.270 0.912 -1.491 1.155
O -2.485 0.398 0.119 1.845 -3.022 -1.125
H 1.654 -3.204 -1.187 0.080 0.442 0.076
H 2.707 -1.785 -0.985 -0.119 0.062 0.086
H 1.816 -2.497 0.335 0.149 -0.432 2.819
H -0.062 -0.073 -3.140 -0.094 0.352 0.040
H 1.670 -0.431 -2.951 -0.217 -0.173 0.067
H 0.456 -1.694 -3.426 0.358 0.392 0.523
H 0.238 1.165 -0.658 0.552 -0.506 0.513
H 1.895 0.583 -0.580 1.108 0.095 -0.245
H 1.548 -0.358 1.716 -0.257 0.050 0.046
H -0.081 0.676 3.108 0.048 0.491 -1.603
H -0.878 2.407 0.667 -0.091 0.036 -0.194
H -1.346 2.590 2.342 -0.019 -0.094 -0.120
H -3.285 1.846 1.085 -1.033 1.226 0.103
H -2.775 0.520 2.138 -0.031 0.486 -0.204
H -1.826 -0.405 0.195 -1.802 2.341 -0.090

Bond to hydrogen, length, relaxed length, force on H away from its neighbour:
C1–H10 1.106 1.090 -0.429
C1–H11 1.093 1.092 -0.102
C1–H12 1.019 1.089 2.842
C3–H13 1.083 1.090 0.287
C3–H14 1.097 1.091 -0.271
C3–H15 1.113 1.089 -0.677
C4–H16 1.122 1.090 -0.882
C4–H17 1.060 1.094 1.123
C5–H18 1.090 1.085 -0.185
C6–H19 1.144 1.085 -1.672
C7–H20 1.087 1.089 0.149
C7–H21 1.098 1.092 -0.148
C8–H22 1.047 1.090 1.543
C8–H23 1.112 1.095 -0.433
O9–H24 1.042 0.964 -2.951